Tautomeric equilibria, computed (isolated molecules, 298.15 K, ±0.6 kcal/mol):

tautomer A	tautomer B	ΔH (A to B) (kcal/mol)	ΔG (A to B) (kcal/mol)
COC(=O)CNC(=O)COS(=O)(=O)O	COC(O)=CNC(O)=COS(=O)(=O)O	54.8	53.1
COC(=O)CNC(=O)COS(=O)(=O)O	COC(O)=CN=C(O)COS(=O)(=O)O	36.9	36.6
COC(=O)CNC(=O)COS(=O)(=O)O	COC(=O)CNC(O)=COS(=O)(=O)O	24.9	25.4
COC(=O)CNC(=O)COS(=O)(=O)O	COC(O)=CNC(=O)COS(=O)(=O)O	24.7	24.1